Conformers of C=CCC(=O)ON=C (computed, gas phase, atoms numbered as in the SMILES, hydrogens last, from a machine-learned potential, ±0.4 kJ/mol)

conformer: shape | energy above the lowest (kJ/mol)
- 1: C1-C2-C3-C4 129°; C2-C3-C4-O5 3°; C3-C4-O6-N7 -1°; C4-O6-N7-C8 180° | 0.0
- 2: C1-C2-C3-C4 -129°; C2-C3-C4-O5 -15°; C3-C4-O6-N7 178°; C4-O6-N7-C8 180° | 0.2
- 3: C1-C2-C3-C4 -132°; C2-C3-C4-O5 -24°; C3-C4-O6-N7 173°; C4-O6-N7-C8 172° | 0.3
- 4: C1-C2-C3-C4 111°; C2-C3-C4-O5 -105°; C3-C4-O6-N7 2°; C4-O6-N7-C8 178° | 1.9
- 5: C1-C2-C3-C4 117°; C2-C3-C4-O5 88°; C3-C4-O6-N7 178°; C4-O6-N7-C8 -175° | 2.0

15
C=CCC(=O)ON=C conformer 1, 0.0 kJ/mol
C 2.354 1.837 0.129
C 1.957 0.571 0.023
C 0.550 0.130 0.269
C 0.031 -0.707 -0.873
O 0.658 -1.034 -1.836
O -1.270 -1.146 -0.804
N -1.947 -0.748 0.367
C -3.135 -1.200 0.335
H 1.658 2.625 0.384
H 3.383 2.117 -0.038
H 2.668 -0.199 -0.247
H -0.114 0.979 0.424
H 0.474 -0.473 1.176
H -3.756 -0.960 1.184
H -3.511 -1.791 -0.492

15
C=CCC(=O)ON=C conformer 2, 0.2 kJ/mol
C 0.880 2.130 -2.135
C 0.620 1.886 -0.854
C 0.783 0.539 -0.227
C -0.451 0.104 0.526
O -1.368 0.793 0.851
O -0.333 -1.235 0.804
N -1.421 -1.734 1.557
C -1.232 -2.973 1.767
H 0.762 3.120 -2.552
H 1.216 1.346 -2.801
H 0.271 2.680 -0.206
H 1.033 -0.218 -0.969
H 1.599 0.544 0.501
H -1.999 -3.475 2.336
H -0.361 -3.507 1.404

15
C=CCC(=O)ON=C conformer 3, 0.3 kJ/mol
C 0.324 -0.634 3.036
C 0.944 -0.310 1.905
C 0.307 0.504 0.823
C 0.498 -0.114 -0.541
O 1.363 -0.868 -0.861
O -0.483 0.360 -1.375
N -0.290 -0.044 -2.718
C -1.313 0.291 -3.394
H 0.820 -1.215 3.800
H -0.696 -0.327 3.228
H 1.960 -0.635 1.723
H -0.753 0.662 1.011
H 0.770 1.494 0.766
H -2.174 0.784 -2.957
H -1.278 0.053 -4.446

15
C=CCC(=O)ON=C conformer 4, 1.9 kJ/mol
C -1.081 -1.465 -1.980
C -0.317 -0.730 -1.176
C -0.726 0.622 -0.664
C -0.995 0.601 0.821
O -2.081 0.621 1.318
O 0.078 0.540 1.681
N 1.333 0.555 1.042
C 2.250 0.542 1.923
H -0.751 -2.431 -2.333
H -2.053 -1.119 -2.305
H 0.651 -1.095 -0.859
H 0.052 1.352 -0.880
H -1.659 0.932 -1.126
H 3.263 0.549 1.552
H 2.037 0.526 2.985